Calculated positions (Å), displacements from the relaxed shape (Å), forces (eV/Å, ±0.009) and work on the way back, half of force times distance (eV), distorted molecules. Atoms in the order of the SMILES, hydrogens last

# [C-]#[N+]CCN

Positions:
C1 -1.143 2.049 1.266
N2 -0.591 1.517 0.381
C3 0.076 0.804 -0.659
C4 0.605 -0.519 -0.135
N5 -0.508 -1.360 0.282
H6 1.049 1.549 -1.107
H7 -0.640 0.626 -1.459
H8 1.126 -1.013 -0.954
H9 1.337 -0.315 0.655
H10 -0.176 -2.268 0.574
H11 -0.974 -0.946 1.080

Displacements:
C1 0.000 0.000 0.000
N2 0.000 0.000 0.000
C3 0.000 0.000 0.000
C4 0.000 0.000 0.000
N5 0.000 0.000 0.000
H6 0.162 0.124 -0.075
H7 0.000 0.000 0.000
H8 0.000 0.000 0.000
H9 0.000 0.000 0.000
H10 0.000 0.000 0.000
H11 0.000 0.000 0.000

Forces:
C1 -0.011 0.010 0.020
N2 0.191 -0.024 -0.195
C3 2.495 1.981 -1.051
C4 0.182 0.101 -0.010
N5 -0.038 0.076 -0.021
H6 -2.955 -2.260 1.343
H7 0.134 0.134 -0.068
H8 0.001 -0.002 -0.002
H9 -0.010 -0.008 -0.008
H10 0.013 -0.001 -0.014
H11 -0.001 -0.006 0.007

Work:
C1 0.000
N2 0.000
C3 0.000
C4 0.000
N5 0.000
H6 0.430
H7 0.000
H8 0.000
H9 0.000
H10 0.000
H11 0.000

Sum of the work: 0.430 eV. Energy above the relaxed shape: 0.526 eV

# O=C/C=C/C=N\C(F)F

Positions:
O1 -1.156 -1.724 3.392
C2 -1.030 -1.132 2.297
C3 0.140 -0.766 1.468
C4 0.050 -0.129 0.368
C5 1.124 0.158 -0.375
N6 1.226 0.749 -1.577
C7 0.251 1.057 -2.106
F8 -0.558 -0.115 -2.517
F9 -0.660 1.872 -1.536
H10 -2.011 -0.946 1.657
H11 1.054 -0.897 2.210
H12 -0.887 0.119 -0.056
H13 2.119 0.103 0.208
H14 0.399 1.522 -3.252

Displacements:
O1 -0.102 -0.070 -0.006
C2 0.064 0.012 -0.005
C3 0.032 -0.046 -0.097
C4 0.039 0.033 0.019
C5 -0.093 -0.093 -0.005
N6 -0.103 -0.046 -0.056
C7 0.109 -0.012 0.165
F8 0.004 -0.047 -0.004
F9 0.025 -0.040 0.063
H10 0.042 0.019 -0.129
H11 -0.009 -0.014 0.161
H12 0.071 0.136 0.050
H13 -0.032 0.038 0.052
H14 0.012 -0.001 -0.027

Forces:
O1 1.490 1.889 -2.785
C2 -3.924 -1.531 -0.178
C3 2.246 -2.217 8.315
C4 -3.677 0.451 -1.848
C5 7.089 3.133 -2.508
N6 14.308 -6.145 12.299
C7 -15.204 4.953 -15.511
F8 0.351 0.422 0.794
F9 -0.206 0.406 1.214
H10 1.303 -0.082 1.307
H11 -1.025 0.093 -2.501
H12 -1.116 -0.136 -0.165
H13 -1.358 -0.449 -1.330
H14 -0.281 -0.787 2.898

Work:
O1 0.134
C2 0.134
C3 0.316
C4 0.082
C5 0.469
N6 0.940
C7 2.138
F8 0.011
F9 -0.028
H10 0.058
H11 0.197
H12 0.053
H13 0.021
H14 0.040

Sum of the work: 4.566 eV. Energy above the relaxed shape: 4.021 eV